## Calculated bonds broken and formed (gas phase, 298.15 K, bond dissociation enthalpies in kJ/mol, machine-learned potential, ±2 kJ/mol)

NCC(=O)CC(O)c1ccccc1 + O (water) -> NCC(=O)CC(O)O + c1ccccc1 (benzene)
Broken: C-C in NCC(=O)CC(O)c1ccccc1 412, O-H in O (water) 496
Formed: C-O in NCC(=O)CC(O)O 409, C-H in c1ccccc1 (benzene) 471
ΔH = 908 - 880 = 28 kJ/mol

CC(=O)c1ccc2ccc(C(=O)O)nc2c1 + Br (hydrogen bromide) -> O=C(O)Br + CC(=O)c1ccc2cccnc2c1
Broken: C-C in CC(=O)c1ccc2ccc(C(=O)O)nc2c1 424, Br-H in Br (hydrogen bromide) 365
Formed: C-Br in O=C(O)Br 288, C-H in CC(=O)c1ccc2cccnc2c1 445
ΔH = 789 - 733 = 56 kJ/mol

Nc1ccc(C2CCC2=O)cc1 + BrBr (bromine) -> O=C1CCC1Br + Nc1ccc(Br)cc1
Broken: C-C in Nc1ccc(C2CCC2=O)cc1 406, Br-Br in BrBr (bromine) 192
Formed: C-Br in O=C1CCC1Br 259, C-Br in Nc1ccc(Br)cc1 347
ΔH = 598 - 606 = -8 kJ/mol

O=[N+]([O-])c1ccc(C2C=CCC2)cc1 + Cl (hydrogen chloride) -> O=[N+]([O-])c1ccc(C2C=CCC2Cl)cc1 + [H][H] (hydrogen)
Broken: C-H in O=[N+]([O-])c1ccc(C2C=CCC2)cc1 407, Cl-H in Cl (hydrogen chloride) 431
Formed: C-Cl in O=[N+]([O-])c1ccc(C2C=CCC2Cl)cc1 345, H-H in [H][H] (hydrogen) 435
ΔH = 838 - 780 = 58 kJ/mol